# Computed reaction enthalpies from bond strengths (gas phase, 298.15 K, bond dissociation enthalpies in kcal/mol, ±0.6 kcal/mol)

CC(=O)Oc1cccc(C(F)(F)F)n1 + CCl → COC(C)=O + FC(F)(F)c1cccc(Cl)n1: ΔH 2.5 kcal/mol
  broken: O-C in CC(=O)Oc1cccc(C(F)(F)F)n1 98.9, C-Cl in CCl 83.6
  formed: O-C in COC(C)=O 87.2, C-Cl in FC(F)(F)c1cccc(Cl)n1 92.8

C=CC=Nc1ccncc1 + Cl → C=CC=Nc1ccncc1Cl + [H][H]: ΔH 16.8 kcal/mol
  broken: C-H in C=CC=Nc1ccncc1 113.6, Cl-H in Cl 103.0
  formed: C-Cl in C=CC=Nc1ccncc1Cl 95.7, H-H in [H][H] 104.1